# Computed conformers (gas phase, atoms numbered as in the SMILES, hydrogens last, ±0.4 kJ/mol)

## CC(=O)OCNc1cccc(S)c1

conformer: shape, energy above the lowest (kJ/mol)
1: C1-C2-O4-C5 -179°; C2-O4-C5-N6 69°; O4-C5-N6-C7 63°; C5-N6-C7-C8 -171°; C10-C11-S12-H23 3°, 0.00
2: C1-C2-O4-C5 -178°; C2-O4-C5-N6 70°; O4-C5-N6-C7 65°; C5-N6-C7-C8 10°; C10-C11-S12-H23 3°, 0.60
3: C1-C2-O4-C5 179°; C2-O4-C5-N6 -70°; O4-C5-N6-C7 -64°; C5-N6-C7-C8 -10°; C10-C11-S12-H23 1°, 0.62
4: C1-C2-O4-C5 175°; C2-O4-C5-N6 -121°; O4-C5-N6-C7 67°; C5-N6-C7-C8 -165°; C10-C11-S12-H23 176°, 5.17

## CC/C(CCC#N)=N/C

1: C1-C2-C3-C4 174°; C2-C3-C4-C5 -99°; C3-C4-C5-C6 178°, 0.00
2: C1-C2-C3-C4 78°; C2-C3-C4-C5 99°; C3-C4-C5-C6 -177°, 2.34
3: C1-C2-C3-C4 83°; C2-C3-C4-C5 77°; C3-C4-C5-C6 65°, 5.52
4: C1-C2-C3-C4 77°; C2-C3-C4-C5 95°; C3-C4-C5-C6 -66°, 5.53
5: C1-C2-C3-C4 -113°; C2-C3-C4-C5 66°; C3-C4-C5-C6 64°, 6.98

## CC/C(CCC#N)=N\C

1: C1-C2-C3-C4 -95°; C2-C3-C4-C5 173°; C3-C4-C5-C6 -178°, 0.00
2: C1-C2-C3-C4 88°; C2-C3-C4-C5 -173°; C3-C4-C5-C6 180°, 0.80
3: C1-C2-C3-C4 94°; C2-C3-C4-C5 -163°; C3-C4-C5-C6 68°, 1.24
4: C1-C2-C3-C4 80°; C2-C3-C4-C5 105°; C3-C4-C5-C6 -62°, 6.55
5: C1-C2-C3-C4 86°; C2-C3-C4-C5 87°; C3-C4-C5-C6 -177°, 9.59

## CO[C@@H](N[C@@]12CCNC[C@]1(OC)CCCOC2)[C@@H]1CCCCN1

1: C1-O2-C3-N4 142°; O2-C3-N4-C5 -78°; C3-N4-C5-C6 -75°; C9-C10-O11-C12 -57°; O2-C3-C18-C19 66°; N4 on C5 equatorial; C17 on C5 axial; O11 on C10 axial; C13 on C10 equatorial; C3 on C18 equatorial; hydrogen bond N4-H···O16 2.18 Å, 0.00
2: C1-O2-C3-N4 130°; O2-C3-N4-C5 -68°; C3-N4-C5-C6 62°; C9-C10-O11-C12 42°; O2-C3-C18-C19 62°; N4 on C5 equatorial; C17 on C5 axial; O11 on C10 axial; C13 on C10 equatorial; C3 on C18 equatorial, 8.95
3: C1-O2-C3-N4 91°; O2-C3-N4-C5 42°; C3-N4-C5-C6 34°; C9-C10-O11-C12 -65°; O2-C3-C18-C19 -173°; hydrogen bond N4-H···O11 1.92 Å, 35.26
4: C1-O2-C3-N4 130°; O2-C3-N4-C5 -68°; C3-N4-C5-C6 67°; C9-C10-O11-C12 -75°; O2-C3-C18-C19 50°, 38.30

## CO[C@@H](N[C@]12CCNC[C@@]1(OC)CCCOC2)[C@H]1CCCCN1

1: C1-O2-C3-N4 -62°; O2-C3-N4-C5 -67°; C3-N4-C5-C6 -17°; C9-C10-O11-C12 51°; O2-C3-C18-C19 47°; N4 on C5 equatorial; C17 on C5 axial; O11 on C10 axial; C13 on C10 equatorial; C3 on C18 equatorial; hydrogen bond N4-H···O16 2.17 Å, 0.00
2: C1-O2-C3-N4 -52°; O2-C3-N4-C5 -89°; C3-N4-C5-C6 -154°; C9-C10-O11-C12 63°; O2-C3-C18-C19 35°; N4 on C5 equatorial; C17 on C5 axial; O11 on C10 axial; C13 on C10 equatorial; C3 on C18 equatorial, 14.55
3: C1-O2-C3-N4 -61°; O2-C3-N4-C5 -71°; C3-N4-C5-C6 -33°; C9-C10-O11-C12 65°; O2-C3-C18-C19 52°; hydrogen bond N4-H···O11 1.96 Å; hydrogen bond N4-H···N23 2.25 Å, 18.24
4: C1-O2-C3-N4 128°; O2-C3-N4-C5 -68°; C3-N4-C5-C6 57°; C9-C10-O11-C12 64°; O2-C3-C18-C19 -63°; hydrogen bond N4-H···O16 2.15 Å, 31.15
5: C1-O2-C3-N4 146°; O2-C3-N4-C5 63°; C3-N4-C5-C6 -48°; C9-C10-O11-C12 56°; O2-C3-C18-C19 -19°; N4 on C5 equatorial; C17 on C5 axial; O11 on C10 axial; C13 on C10 equatorial; C3 on C18 equatorial; hydrogen bond N4-H···O11 2.07 Å, 31.41

## CN(/C=C\Br)CC(=O)O

1: C1-N2-C3-C4 -159°; C1-N2-C6-C7 76°; N2-C6-C7-O8 -5°; C6-C7-O9-H17 -180°, 0.00
2: C1-N2-C3-C4 -157°; C1-N2-C6-C7 77°; N2-C6-C7-O8 -180°; C6-C7-O9-H17 178°, 5.19
3: C1-N2-C3-C4 23°; C1-N2-C6-C7 70°; N2-C6-C7-O8 5°; C6-C7-O9-H17 -179°, 5.81

17
CN(/C=C\Br)CC(=O)O conformer 1, 0.00 kJ/mol
C 1.4130 1.2702 0.5707
N 0.4806 0.1671 0.7427
C 0.9975 -1.0917 0.5261
C 0.4590 -2.2828 0.2319
Br -1.3462 -2.7183 -0.1162
C -0.8843 0.4789 0.4216
C -1.1620 0.5510 -1.0667
O -0.3413 0.4508 -1.9371
O -2.4704 0.7689 -1.2971
H 1.0228 2.1456 1.0873
H 2.3661 1.0080 1.0241
H 1.5732 1.5177 -0.4812
H 2.0713 -1.1240 0.6673
H 1.0976 -3.1462 0.1730
H -1.5648 -0.2439 0.8613
H -1.1321 1.4521 0.8483
H -2.5800 0.7968 -2.2560

17
CN(/C=C\Br)CC(=O)O conformer 2, 5.19 kJ/mol
C -1.8817 0.1504 -0.3745
N -0.6336 -0.5456 -0.1196
C -0.3589 -0.8504 1.1934
C 0.7673 -1.1068 1.8734
Br 2.5555 -1.0361 1.2699
C 0.4015 -0.3358 -1.0946
C 1.1611 0.9783 -1.0355
O 2.0442 1.2626 -1.7983
O 0.7368 1.7949 -0.0547
H -1.7961 1.2292 -0.2197
H -2.6524 -0.2376 0.2874
H -2.1907 -0.0348 -1.4021
H -1.2589 -0.9363 1.7913
H 0.7005 -1.3971 2.9070
H 1.1455 -1.1251 -1.0404
H -0.0441 -0.3858 -2.0889
H 1.3040 2.5759 -0.0940

17
CN(/C=C\Br)CC(=O)O conformer 3, 5.81 kJ/mol
C -1.4974 -0.6631 -0.1358
N -0.5369 0.4292 -0.2003
C 0.2707 0.5945 -1.3068
C 0.1687 0.2036 -2.5838
Br -1.2001 -0.7960 -3.4121
C 0.0692 0.7728 1.0565
C 1.0360 -0.2696 1.5896
O 1.3745 -1.2681 1.0174
O 1.4829 0.0767 2.8136
H -2.0055 -0.6071 0.8250
H -2.2385 -0.5617 -0.9196
H -1.0113 -1.6365 -0.2235
H 1.1487 1.1981 -1.1067
H 0.9310 0.4988 -3.2829
H 0.6137 1.7136 0.9697
H -0.7026 0.9300 1.8100
H 2.0970 -0.6155 3.0896